Computed conformers (gas phase, atoms numbered as in the SMILES, hydrogens last, ±0.4 kJ/mol)

NCc1nc(C(F)F)oc1[N+](=O)[O-]

conformer: shape | relative energy (kJ/mol)
1: H14-N1-C2-C3 -64°; N1-C2-C3-N4 -52°; N4-C5-C6-F7 121°; O9-C10-N11-O12 2° | 0.0
2: H14-N1-C2-C3 -165°; N1-C2-C3-N4 109°; N4-C5-C6-F7 119°; O9-C10-N11-O12 -177° | 1.7
3: H14-N1-C2-C3 -180°; N1-C2-C3-N4 49°; N4-C5-C6-F7 119°; O9-C10-N11-O12 -5° | 2.8
4: H14-N1-C2-C3 54°; N1-C2-C3-N4 -54°; N4-C5-C6-F7 -28°; O9-C10-N11-O12 1° | 4.9

NCc1nc(C(F)F)sc1[N+](=O)[O-]

1: H14-N1-C2-C3 -58°; N1-C2-C3-N4 1°; N4-C5-C6-F7 -145°; S9-C10-N11-O12 0° | 0.0
2: H14-N1-C2-C3 60°; N1-C2-C3-N4 8°; N4-C5-C6-F7 120°; S9-C10-N11-O12 177° | 0.1
3: H14-N1-C2-C3 -161°; N1-C2-C3-N4 106°; N4-C5-C6-F7 112°; S9-C10-N11-O12 -177° | 0.8

NCc1nc(/C=N/O)oc1C(=O)Oc1ccccn1

1: H20-N1-C2-C3 63°; N1-C2-C3-N4 56°; N4-C5-C6-N7 -178°; C6-N7-O8-H25 180°; O9-C10-C11-O12 -179° | 0.0
2: H20-N1-C2-C3 -54°; N1-C2-C3-N4 62°; N4-C5-C6-N7 -179°; C6-N7-O8-H25 180°; O9-C10-C11-O12 4° | 0.6
3: H20-N1-C2-C3 -75°; N1-C2-C3-N4 -118°; N4-C5-C6-N7 180°; C6-N7-O8-H25 -180°; O9-C10-C11-O12 -180°; hydrogen bond N1-H···O12 2.26 Å | 1.8
4: H20-N1-C2-C3 169°; N1-C2-C3-N4 -103°; N4-C5-C6-N7 180°; C6-N7-O8-H25 -180°; O9-C10-C11-O12 -6° | 4.7
5: H20-N1-C2-C3 55°; N1-C2-C3-N4 -112°; N4-C5-C6-N7 0°; C6-N7-O8-H25 -180°; O9-C10-C11-O12 175° | 4.9

NCc1nc(/C=N\O)oc1C(=O)Oc1ccccn1

1: H20-N1-C2-C3 -56°; N1-C2-C3-N4 72°; N4-C5-C6-N7 1°; C6-N7-O8-H25 0°; O9-C10-C11-O12 9°; hydrogen bond O8-H···N4 1.81 Å | 0.0
2: H20-N1-C2-C3 64°; N1-C2-C3-N4 -54°; N4-C5-C6-N7 0°; C6-N7-O8-H25 0°; O9-C10-C11-O12 -175°; hydrogen bond O8-H···N4 1.81 Å | 1.1
3: H20-N1-C2-C3 -180°; N1-C2-C3-N4 -63°; N4-C5-C6-N7 0°; C6-N7-O8-H25 -1°; O9-C10-C11-O12 0°; hydrogen bond O8-H···N4 1.82 Å | 2.8
4: H20-N1-C2-C3 -55°; N1-C2-C3-N4 112°; N4-C5-C6-N7 179°; C6-N7-O8-H25 180°; O9-C10-C11-O12 -177° | 4.6
5: H20-N1-C2-C3 -53°; N1-C2-C3-N4 107°; N4-C5-C6-N7 -178°; C6-N7-O8-H25 180°; O9-C10-C11-O12 -1° | 4.6

NCc1nc(CCCO)cc([C@@H](O)n2cnc(NCCO)n2)n1

1: H24-N1-C2-C3 -59°; N1-C2-C3-N4 68°; N4-C5-C6-C7 175°; C5-C6-C7-C8 -179°; C6-C7-C8-O9 -178°; hydrogen bond N1-H···O21 2.15 Å; hydrogen bond O13-H···N23 2.01 Å; hydrogen bond O21-H···N22 1.87 Å | 0.0
2: H24-N1-C2-C3 57°; N1-C2-C3-N4 155°; N4-C5-C6-C7 -151°; C5-C6-C7-C8 58°; C6-C7-C8-O9 -130°; hydrogen bond O9-H···N22 1.95 Å; hydrogen bond O13-H···N23 1.99 Å; hydrogen bond N18-H···O9 2.23 Å | 3.8
3: H24-N1-C2-C3 -57°; N1-C2-C3-N4 3°; N4-C5-C6-C7 62°; C5-C6-C7-C8 64°; C6-C7-C8-O9 178°; hydrogen bond O13-H···N23 1.94 Å | 7.0
4: H24-N1-C2-C3 -52°; N1-C2-C3-N4 12°; N4-C5-C6-C7 -179°; C5-C6-C7-C8 180°; C6-C7-C8-O9 62°; hydrogen bond O13-H···N23 1.93 Å | 10.1
5: H24-N1-C2-C3 -48°; N1-C2-C3-N4 21°; N4-C5-C6-C7 179°; C5-C6-C7-C8 -177°; C6-C7-C8-O9 -64°; hydrogen bond O13-H···N23 1.97 Å; hydrogen bond O21-H···N16 1.91 Å | 15.1

NCc1nc(CCO)oc1[C@@H](CNN)C(=O)c1ccccc1

1: H23-N1-C2-C3 -69°; N1-C2-C3-N4 -113°; N4-C5-C6-C7 11°; C5-C6-C7-O8 -62°; C6-C7-O8-H31 63°; hydrogen bond O8-H···N4 2.13 Å | 0.0
2: H23-N1-C2-C3 -57°; N1-C2-C3-N4 60°; N4-C5-C6-C7 115°; C5-C6-C7-O8 70°; C6-C7-O8-H31 -66° | 4.6
3: H23-N1-C2-C3 -179°; N1-C2-C3-N4 86°; N4-C5-C6-C7 -15°; C5-C6-C7-O8 63°; C6-C7-O8-H31 -62°; hydrogen bond O8-H···N4 2.12 Å; hydrogen bond N13-H···N1 2.14 Å | 7.0
4: H23-N1-C2-C3 -50°; N1-C2-C3-N4 86°; N4-C5-C6-C7 -131°; C5-C6-C7-O8 53°; C6-C7-O8-H31 -82°; hydrogen bond O8-H···O16 2.21 Å; hydrogen bond N13-H···N1 2.17 Å | 7.7
5: H23-N1-C2-C3 -177°; N1-C2-C3-N4 -75°; N4-C5-C6-C7 -87°; C5-C6-C7-O8 -59°; C6-C7-O8-H31 -64°; hydrogen bond N13-H···N1 2.30 Å | 14.0